**Effects of one substituent (computed, isolated molecules, 298.15 K, ±0.5 kcal/mol)**

Deprotonation enthalpy:

| substituent | molecule | product | deprotonation enthalpy (kcal/mol) |
| --- | --- | --- | --- |
| methylsulfonyl | CC(CC(C)(C)C)CS(C)(=O)=O | CC([CH-]S(C)(=O)=O)CC(C)(C)C | 364.7 |
| formyl | CC(CC=O)CC(C)(C)C | CC([CH-]C=O)CC(C)(C)C | 359.0 |
| carboxy | CC(CC(=O)O)CC(C)(C)C | CC([CH-]C(=O)O)CC(C)(C)C | 364.2 |
| nitro | CC(C[N+](=O)[O-])CC(C)(C)C | CC([CH-][N+](=O)[O-])CC(C)(C)C | 354.1 |
| cyano | CC(CC#N)CC(C)(C)C | CC([CH-]C#N)CC(C)(C)C | 373.0 |
| carbamoyl | CC(CC(N)=O)CC(C)(C)C | CC([CH-]C(N)=O)CC(C)(C)C | 370.0 |
| methoxycarbonyl | COC(=O)CC(C)CC(C)(C)C | COC(=O)[CH-]C(C)CC(C)(C)C | 367.4 |
| acetyl | CC(=O)CC(C)CC(C)(C)C | CC(=O)[CH-]C(C)CC(C)(C)C | 363.7 |

| substituent | molecule | product | deprotonation enthalpy (kcal/mol) |
| --- | --- | --- | --- |
| nitro | O=C(CC(F)(F)F)OC[N+](=O)[O-] | O=C(CC(F)(F)F)O[CH-][N+](=O)[O-] | 341.5 |
| carboxy | O=C(O)COC(=O)CC(F)(F)F | O=C(O)[CH-]OC(=O)CC(F)(F)F | 357.1 |
| acetyl | CC(=O)COC(=O)CC(F)(F)F | CC(=O)[CH-]OC(=O)CC(F)(F)F | 354.4 |
| methoxycarbonyl | COC(=O)COC(=O)CC(F)(F)F | COC(=O)[CH-]OC(=O)CC(F)(F)F | 355.7 |
| cyano | N#CCOC(=O)CC(F)(F)F | N#C[CH-]OC(=O)CC(F)(F)F | 354.6 |
| carbamoyl | NC(=O)COC(=O)CC(F)(F)F | NC(=O)[CH-]OC(=O)CC(F)(F)F | 359.2 |
| methylsulfonyl | CS(=O)(=O)COC(=O)CC(F)(F)F | CS(=O)(=O)[CH-]OC(=O)CC(F)(F)F | 356.5 |
| formyl | O=CCOC(=O)CC(F)(F)F | O=C[CH-]OC(=O)CC(F)(F)F | 344.5 |

Hydrogenation of the C=O bond with [H][H]:

| substituent | molecule | product | reaction enthalpy (kcal/mol) |
| --- | --- | --- | --- |
| bromo | O=C1CCC(Br)CC1 | OC1CCC(Br)CC1 | -15.4 |
| methoxy | COC1CCC(=O)CC1 | COC1CCC(O)CC1 | -14.5 |
| chloro | O=C1CCC(Cl)CC1 | OC1CCC(Cl)CC1 | -15.4 |
| dimethylamino | CN(C)C1CCC(=O)CC1 | CN(C)C1CCC(O)CC1 | -15.1 |
| benzyl | O=C1CCC(Cc2ccccc2)CC1 | OC1CCC(Cc2ccccc2)CC1 | -14.9 |
| methylthio | CSC1CCC(=O)CC1 | CSC1CCC(O)CC1 | -15.3 |
| nitro | O=C1CCC([N+](=O)[O-])CC1 | O=[N+]([O-])C1CCC(O)CC1 | -16.5 |
| mercapto | O=C1CCC(S)CC1 | OC1CCC(S)CC1 | -15.5 |
| isopropyl | CC(C)C1CCC(=O)CC1 | CC(C)C1CCC(O)CC1 | -15.0 |
| hydroxy | O=C1CCC(O)CC1 | OC1CCC(O)CC1 | -14.9 |
| ethynyl | C#CC1CCC(=O)CC1 | C#CC1CCC(O)CC1 | -15.0 |
| trifluoromethyl | O=C1CCC(C(F)(F)F)CC1 | OC1CCC(C(F)(F)F)CC1 | -15.9 |
| H | O=C1CCCCC1 (cyclohexanone) | OC1CCCCC1 | -14.8 |
| hydroxymethyl | O=C1CCC(CO)CC1 | OCC1CCC(O)CC1 | -14.9 |
| methyl | CC1CCC(=O)CC1 | CC1CCC(O)CC1 | -14.9 |
| tert-butyl | CC(C)(C)C1CCC(=O)CC1 | CC(C)(C)C1CCC(O)CC1 | -14.9 |
| cyano | N#CC1CCC(=O)CC1 | N#CC1CCC(O)CC1 | -16.0 |
| methylsulfonyl | CS(=O)(=O)C1CCC(=O)CC1 | CS(=O)(=O)C1CCC(O)CC1 | -16.4 |
| cyclopropyl | O=C1CCC(C2CC2)CC1 | OC1CCC(C2CC2)CC1 | -14.9 |
| vinyl | C=CC1CCC(=O)CC1 | C=CC1CCC(O)CC1 | -15.0 |
| ethyl | CCC1CCC(=O)CC1 | CCC1CCC(O)CC1 | -14.9 |
| acetamido | CC(=O)NC1CCC(=O)CC1 | CC(=O)NC1CCC(O)CC1 | -15.4 |
| methoxycarbonyl | COC(=O)C1CCC(=O)CC1 | COC(=O)C1CCC(O)CC1 | -15.4 |
| phenyl | O=C1CCC(c2ccccc2)CC1 | OC1CCC(c2ccccc2)CC1 | -15.1 |
| carboxy | O=C1CCC(C(=O)O)CC1 | O=C(O)C1CCC(O)CC1 | -15.5 |
| aminomethyl | NCC1CCC(=O)CC1 | NCC1CCC(O)CC1 | -14.8 |
| amino | NC1CCC(=O)CC1 | NC1CCC(O)CC1 | -15.0 |
| acetoxy | CC(=O)OC1CCC(=O)CC1 | CC(=O)OC1CCC(O)CC1 | -15.3 |
| carbamoyl | NC(=O)C1CCC(=O)CC1 | NC(=O)C1CCC(O)CC1 | -15.6 |
| fluoro | O=C1CCC(F)CC1 | OC1CCC(F)CC1 | -15.3 |